# Computed bond strengths (isolated molecules, 298.15 K, from a machine-learned potential, ±0.02 eV)

## COCSCC(C)(C)C

| bond | radicals formed | bond dissociation enthalpy (eV) |
| --- | --- | --- |
| C-O | [CH3] + CC(C)(C)CSC[O] | 3.578 |
| C-O | C[O] + [CH2]SCC(C)(C)C | 3.443 |
| C-S | [CH2]OC + CC(C)(C)C[S] | 3.077 |
| C-S | COC[S] + [CH2]C(C)(C)C | 3.245 |
| C-C | [CH2]SCOC + C[C](C)C | 3.483 |
| C-C | COCSC[C](C)C + [CH3] | 3.736 |
| C-H | [CH2]OCSCC(C)(C)C + [H] | 4.207 |
| C-H | CO[CH]SCC(C)(C)C + [H] | 4.045 |
| C-H | COCS[CH]C(C)(C)C + [H] | 4.086 |
| C-H | [CH2]C(C)(C)CSCOC + [H] | 4.435 |

## O=[N+]([O-])C=CC[N+](=O)[O-]

| bond | radicals formed | bond dissociation enthalpy (eV) |
| --- | --- | --- |
| C-C | [CH]=C[N+](=O)[O-] + [CH2][N+](=O)[O-] | 4.366 |
| C-H | O=[N+]([O-])[C]=CC[N+](=O)[O-] + [H] | 5.079 |
| C-H | O=[N+]([O-])C=[C]C[N+](=O)[O-] + [H] | 4.839 |
| C-H | O=[N+]([O-])[CH]C=C[N+](=O)[O-] + [H] | 3.689 |
| C-N | O=[N+][O-] + [CH]=CC[N+](=O)[O-] | 3.002 |
| C-N | [CH2]C=C[N+](=O)[O-] + O=[N+][O-] | 1.794 |

## CC(=O)Nc1nnsn1

| bond | radicals formed | bond dissociation enthalpy (eV) |
| --- | --- | --- |
| C-C | [CH3] + O=[C]Nc1nnsn1 | 3.916 |
| C-N | C[C]=O + [NH]c1nnsn1 | 3.781 |
| C-N | CC([NH])=O + [c]1nnsn1 | 5.022 |
| C-H | [CH2]C(=O)Nc1nnsn1 + [H] | 4.258 |
| N-H | CC(=O)[N]c1nnsn1 + [H] | 4.473 |

## CSCC(C)(C)C#N

| bond | radicals formed | bond dissociation enthalpy (eV) |
| --- | --- | --- |
| C-S | [CH3] + CC(C)(C#N)C[S] | 3.159 |
| C-S | C[S] + [CH2]C(C)(C)C#N | 3.186 |
| C-C | [CH2]SC + C[C](C)C#N | 3.065 |
| C-C | CSC[C](C)C#N + [CH3] | 3.381 |
| C-C | CSC[C](C)C + [C]#N | 5.009 |
| C-H | [CH2]SCC(C)(C)C#N + [H] | 4.068 |
| C-H | CS[CH]C(C)(C)C#N + [H] | 4.039 |
| C-H | [CH2]C(C)(C#N)CSC + [H] | 4.478 |

## COC1CSC(NN)C1

| bond | radicals formed | bond dissociation enthalpy (eV) |
| --- | --- | --- |
| C-O | [CH3] + NNC1CC([O])CS1 | 3.672 |
| C-O | C[O] + NNC1C[CH]CS1 | 3.711 |
| C-N | COC1C[CH]SC1 + [NH]N | 2.773 |
| N-N | COC1CSC([NH])C1 + [NH2] | 2.883 |
| C-H | [CH2]OC1CSC(NN)C1 + [H] | 4.216 |
| C-H | CO[C]1CSC(NN)C1 + [H] | 4.169 |
| C-H | COC1[CH]SC(NN)C1 + [H] | 4.006 |
| C-H | COC1CS[C](NN)C1 + [H] | 4.025 |
| N-H | COC1CSC([N]N)C1 + [H] | 3.554 |
| N-H | COC1CSC(N[NH])C1 + [H] | 3.675 |
| C-H | COC1[CH]C(NN)SC1 + [H] | 4.378 |

## COC(=O)[SiH2]CC(N)=O

| bond | radicals formed | bond dissociation enthalpy (eV) |
| --- | --- | --- |
| C-O | [CH3] + NC(=O)C[SiH2]C([O])=O | 3.130 |
| C-O | C[O] + NC(=O)C[SiH2][C]=O | 4.150 |
| C-Si | CO[C]=O + NC(=O)C[SiH2] | 3.829 |
| C-Si | COC(=O)[SiH2] + [CH2]C(N)=O | 3.816 |
| C-C | [CH2][SiH2]C(=O)OC + N[C]=O | 3.863 |
| C-N | COC(=O)[SiH2]C[C]=O + [NH2] | 4.402 |
| C-H | [CH2]OC(=O)[SiH2]CC(N)=O + [H] | 4.318 |
| Si-H | COC(=O)[SiH]CC(N)=O + [H] | 3.960 |
| C-H | COC(=O)[SiH2][CH]C(N)=O + [H] | 4.271 |
| N-H | COC(=O)[SiH2]CC([NH])=O + [H] | 4.927 |

## Cc1c[nH]c(-c2ccccc2)n1

| bond | radicals formed | bond dissociation enthalpy (eV) |
| --- | --- | --- |
| C-C | [CH3] + [c]1c[nH]c(-c2ccccc2)n1 | 4.754 |
| C-C | Cc1c[nH][c]n1 + [c]1ccccc1 | 5.398 |
| C-H | [CH2]c1c[nH]c(-c2ccccc2)n1 + [H] | 3.941 |
| C-H | Cc1[c][nH]c(-c2ccccc2)n1 + [H] | 5.210 |
| N-H | CC1=C[N]C(c2ccccc2)=N1 + [H] | 3.750 |
| C-H | Cc1c[nH]c(-c2[c]cccc2)n1 + [H] | 4.827 |
| C-H | Cc1c[nH]c(-c2c[c]ccc2)n1 + [H] | 4.885 |
| C-H | Cc1c[nH]c(-c2cc[c]cc2)n1 + [H] | 4.900 |

## CC(=O)CC(=O)NCF

| bond | radicals formed | bond dissociation enthalpy (eV) |
| --- | --- | --- |
| C-C | [CH3] + O=[C]CC(=O)NCF | 3.761 |
| C-C | C[C]=O + [CH2]C(=O)NCF | 3.505 |
| C-C | [CH2]C(C)=O + O=[C]NCF | 3.627 |
| C-N | CC(=O)C[C]=O + [NH]CF | 4.251 |
| C-N | CC(=O)CC([NH])=O + [CH2]F | 4.468 |
| C-F | [CH2]NC(=O)CC(C)=O + [F] | 4.712 |
| C-H | [CH2]C(=O)CC(=O)NCF + [H] | 4.168 |
| C-H | CC(=O)[CH]C(=O)NCF + [H] | 3.955 |
| N-H | CC(=O)CC(=O)[N]CF + [H] | 4.877 |
| C-H | CC(=O)CC(=O)N[CH]F + [H] | 4.278 |